# Conformers, calculated (isolated molecules, atoms numbered as in the SMILES, hydrogens last, ±0.004 eV)

## CC(=O)C[Si](C)(C)[C@H]1CC[C@@H]2CCCC[C@H]21

| conformer | shape | relative energy (eV) |
| --- | --- | --- |
| 1 | C1-C2-C4-Si5 102°; C2-C4-Si5-C6 74°; C4-Si5-C8-C9 175°; C10 on C11 equatorial; C8 on C16 equatorial | 0.000 |
| 2 | C1-C2-C4-Si5 -102°; C2-C4-Si5-C6 -58°; C4-Si5-C8-C9 57°; C10 on C11 equatorial; C8 on C16 equatorial | 0.002 |
| 3 | C1-C2-C4-Si5 -100°; C2-C4-Si5-C6 46°; C4-Si5-C8-C9 171°; C10 on C11 equatorial; C8 on C16 equatorial | 0.006 |
| 4 | C1-C2-C4-Si5 -99°; C2-C4-Si5-C6 -63°; C4-Si5-C8-C9 172°; C10 on C11 equatorial; C8 on C16 equatorial | 0.007 |
| 5 | C1-C2-C4-Si5 81°; C2-C4-Si5-C6 -75°; C4-Si5-C8-C9 57°; C10 on C11 equatorial; C8 on C16 equatorial | 0.042 |

## CC(=O)C[Si](C)(C)[C@H]1CC[C@@H]2CCCC[C@@H]21

| conformer | shape | relative energy (eV) |
| --- | --- | --- |
| 1 | C1-C2-C4-Si5 -99°; C2-C4-Si5-C6 56°; C4-Si5-C8-C9 156°; C10 on C11 equatorial; C8 on C16 axial | 0.000 |
| 2 | C1-C2-C4-Si5 -97°; C2-C4-Si5-C6 -175°; C4-Si5-C8-C9 56°; C10 on C11 axial; C8 on C16 equatorial | 0.014 |
| 3 | C1-C2-C4-Si5 -92°; C2-C4-Si5-C6 44°; C4-Si5-C8-C9 -61°; C10 on C11 axial; C8 on C16 equatorial | 0.025 |
| 4 | C1-C2-C4-Si5 110°; C2-C4-Si5-C6 68°; C4-Si5-C8-C9 -57°; C10 on C11 equatorial; C8 on C16 axial | 0.027 |
| 5 | C1-C2-C4-Si5 -86°; C2-C4-Si5-C6 59°; C4-Si5-C8-C9 -60°; C10 on C11 axial; C8 on C16 equatorial | 0.028 |

## CC(=O)C[Si](C)(C)CC(=O)c1nc(Cc2nnon2)co1

| conformer | shape | relative energy (eV) |
| --- | --- | --- |
| 1 | C1-C2-C4-Si5 117°; C2-C4-Si5-C6 -31°; C4-Si5-C8-C9 -64°; Si5-C8-C9-O10 -90°; C8-C9-C11-N12 3° | 0.000 |
| 2 | C1-C2-C4-Si5 128°; C2-C4-Si5-C6 -33°; C4-Si5-C8-C9 -65°; Si5-C8-C9-O10 -90°; C8-C9-C11-N12 4° | 0.000 |
| 3 | C1-C2-C4-Si5 145°; C2-C4-Si5-C6 61°; C4-Si5-C8-C9 34°; Si5-C8-C9-O10 -88°; C8-C9-C11-N12 5° | 0.084 |
| 4 | C1-C2-C4-Si5 -110°; C2-C4-Si5-C6 166°; C4-Si5-C8-C9 116°; Si5-C8-C9-O10 -101°; C8-C9-C11-N12 1° | 0.119 |
| 5 | C1-C2-C4-Si5 104°; C2-C4-Si5-C6 180°; C4-Si5-C8-C9 107°; Si5-C8-C9-O10 101°; C8-C9-C11-N12 14° | 0.119 |

## CC(=O)C[Si](C)(C)Oc1nnsn1

| conformer | shape | relative energy (eV) |
| --- | --- | --- |
| 1 | C1-C2-C4-Si5 -96°; C2-C4-Si5-C6 178°; C4-Si5-O8-C9 180°; Si5-O8-C9-N10 -1° | 0.000 |
| 2 | C1-C2-C4-Si5 96°; C2-C4-Si5-C6 -180°; C4-Si5-O8-C9 -62°; Si5-O8-C9-N10 -177° | 0.005 |
| 3 | C1-C2-C4-Si5 -103°; C2-C4-Si5-C6 -75°; C4-Si5-O8-C9 -62°; Si5-O8-C9-N10 1° | 0.014 |
| 4 | C1-C2-C4-Si5 -103°; C2-C4-Si5-C6 -72°; C4-Si5-O8-C9 178°; Si5-O8-C9-N10 3° | 0.034 |
| 5 | C1-C2-C4-Si5 180°; C2-C4-Si5-C6 -65°; C4-Si5-O8-C9 62°; Si5-O8-C9-N10 -4° | 0.044 |

## CC(=O)C[Si](C)(C)c1cc2ccccc2nn1

| conformer | shape | relative energy (eV) |
| --- | --- | --- |
| 1 | C1-C2-C4-Si5 -103°; C2-C4-Si5-C6 168°; C4-Si5-C8-C9 -112° | 0.000 |
| 2 | C1-C2-C4-Si5 -104°; C2-C4-Si5-C6 169°; C4-Si5-C8-C9 -117° | 0.000 |
| 3 | C1-C2-C4-Si5 102°; C2-C4-Si5-C6 -53°; C4-Si5-C8-C9 -123° | 0.041 |
| 4 | C1-C2-C4-Si5 100°; C2-C4-Si5-C6 32°; C4-Si5-C8-C9 -122° | 0.055 |

## CC(=O)C[Si](C)(C)c1cnns1

| conformer | shape | relative energy (eV) |
| --- | --- | --- |
| 1 | C1-C2-C4-Si5 -105°; C2-C4-Si5-C6 -68°; C4-Si5-C8-C9 96° | 0.000 |
| 2 | C1-C2-C4-Si5 -97°; C2-C4-Si5-C6 43°; C4-Si5-C8-C9 21° | 0.022 |
| 3 | C1-C2-C4-Si5 104°; C2-C4-Si5-C6 70°; C4-Si5-C8-C9 -117° | 0.029 |